**Tautomers, calculated (isolated molecules, 298.15 K, machine-learned potential, ±1.9 kJ/mol)**

{"tautomer_a": "C#CCCC(CCO)N=O", "tautomer_b": "C#CCCC(CCO)=NO", "delta_h_a_to_b_kj_per_mol": -86.3, "delta_g_a_to_b_kj_per_mol": -80.6, "b_at_equilibrium": ">99"}